Conformers (computed, gas phase, atoms numbered as in the SMILES, hydrogens last, ±0.1 kcal/mol)

Cc1c(/N=N/[C@@H]2NCC[C@@H]3CSCC[C@H]32)noc1Cl:

| conformer | shape | energy above the lowest (kcal/mol) |
| --- | --- | --- |
| 1 | C2-C3-N4-N5 5°; N4-N5-C6-N7 28°; N5 on C6 equatorial; C11 on C10 equatorial; C14 on C15 equatorial; C9 on C10 equatorial; C6 on C15 equatorial | 0.00 |
| 2 | C2-C3-N4-N5 -11°; N4-N5-C6-N7 -130°; N5 on C6 equatorial; C11 on C10 equatorial; C14 on C15 equatorial; C9 on C10 equatorial; C6 on C15 equatorial | 0.16 |
| 3 | C2-C3-N4-N5 -140°; N4-N5-C6-N7 -125°; N5 on C6 equatorial; C11 on C10 equatorial; C14 on C15 equatorial; C9 on C10 equatorial; C6 on C15 equatorial | 1.90 |
| 4 | C2-C3-N4-N5 0°; N4-N5-C6-N7 -135° | 2.62 |

Cc1c(NC(=O)C(=O)n2cc(S)cn2)cnc(C(=O)CCl)c1F:

| conformer | shape | energy above the lowest (kcal/mol) |
| --- | --- | --- |
| 1 | C2-C3-N4-C5 178°; C3-N4-C5-O6 0°; N4-C5-C7-O8 -2°; C5-C7-N9-C10 -3°; C10-C11-S12-H29 -111°; hydrogen bond N4-H···O8 2.05 Å | 0.00 |
| 2 | C2-C3-N4-C5 -175°; C3-N4-C5-O6 -1°; N4-C5-C7-O8 -176°; C5-C7-N9-C10 179°; C10-C11-S12-H29 -106°; hydrogen bond N4-H···N14 1.84 Å | 0.04 |
| 3 | C2-C3-N4-C5 -177°; C3-N4-C5-O6 0°; N4-C5-C7-O8 -1°; C5-C7-N9-C10 -1°; C10-C11-S12-H29 25°; hydrogen bond N4-H···O8 2.04 Å | 0.75 |
| 4 | C2-C3-N4-C5 -175°; C3-N4-C5-O6 0°; N4-C5-C7-O8 -34°; C5-C7-N9-C10 167°; C10-C11-S12-H29 -116° | 1.63 |
| 5 | C2-C3-N4-C5 174°; C3-N4-C5-O6 1°; N4-C5-C7-O8 34°; C5-C7-N9-C10 -168°; C10-C11-S12-H29 0° | 2.36 |